Conformers of N[C@H]1C[C@H](Cc2ccccc2)CC[C@H]1C(=O)O, computed (isolated molecules, atoms numbered as in the SMILES, hydrogens last, machine-learned potential, ±0.1 kcal/mol):

conformer: shape | relative energy (kcal/mol)
- 1: H18-N1-C2-C3 70°; C3-C4-C5-C6 175°; C4-C5-C6-C7 -72°; C13-C14-C15-O16 -84°; C14-C15-O17-H36 1°; N1 on C2 axial; C5 on C4 equatorial; C15 on C14 equatorial; hydrogen bond O17-H···N1 1.75 Å | 0.00
- 2: H18-N1-C2-C3 170°; C3-C4-C5-C6 -61°; C4-C5-C6-C7 91°; C13-C14-C15-O16 123°; C14-C15-O17-H36 -180°; N1 on C2 axial; C5 on C4 equatorial; C15 on C14 equatorial; hydrogen bond N1-H···O16 2.24 Å | 0.62
- 3: H18-N1-C2-C3 167°; C3-C4-C5-C6 62°; C4-C5-C6-C7 -107°; C13-C14-C15-O16 -7°; C14-C15-O17-H36 178°; N1 on C2 axial; C5 on C4 equatorial; C15 on C14 equatorial | 1.09
- 4: H18-N1-C2-C3 64°; C3-C4-C5-C6 174°; C4-C5-C6-C7 -75°; C13-C14-C15-O16 2°; C14-C15-O17-H36 -179°; N1 on C2 axial; C5 on C4 equatorial; C15 on C14 equatorial | 1.38
- 5: H18-N1-C2-C3 170°; C3-C4-C5-C6 -62°; C4-C5-C6-C7 -89°; C13-C14-C15-O16 -6°; C14-C15-O17-H36 178°; N1 on C2 axial; C5 on C4 equatorial; C15 on C14 equatorial | 1.94